## Vibrations (computed, gas phase, harmonic)

### CO[C@@H]1COC[C@H](C(F)(F)C(=O)OCO)C[C@@H]1S(C)(=O)=O, C11H18F2O7S

Vibrational wavenumbers, cm⁻¹: 22, 30, 38, 47, 61, 81, 93, 116, 126, 148, 166, 180, 199, 205, 219, 228, 233, 239, 263, 291, 306, 315, 326, 337, 366, 372, 402, 452, 479, 506, 524, 526, 558, 568, 597, 601, 687, 743, 755, 796, 832, 842, 865, 897, 912, 944, 952, 977, 979, 1001, 1030, 1054, 1059, 1083, 1111, 1121, 1142, 1148, 1156, 1168, 1178, 1185, 1207, 1221, 1243, 1253, 1284, 1300, 1307, 1328, 1329, 1344, 1350, 1358, 1365, 1376, 1384, 1389, 1401, 1418, 1426, 1439, 1452, 1467, 1468, 1482, 1498, 1500, 1505, 1514, 1525, 1527, 1791, 3002, 3011, 3022, 3033, 3034, 3058, 3064, 3068, 3079, 3083, 3095, 3116, 3117, 3142, 3166, 3190, 3205, 3804
Zero-point energy: 8.405 eV
Entropy at 298.15 K (vibrations below 60 cm^-1 counted as 60): 641.6 J/(mol K)
Rotational constants (GHz): 0.400, 0.211, 0.155

### CO[C@@H]1COC[C@H]1Nc1cccc2nccnc12, C13H15N3O2

Vibrational wavenumbers, cm⁻¹: 28, 45, 53, 99, 116, 128, 177, 184, 209, 218, 277, 288, 307, 365, 435, 440, 454, 474, 510, 529, 570, 589, 596, 643, 674, 708, 749, 765, 806, 832, 842, 870, 874, 887, 916, 945, 952, 975, 983, 986, 996, 1037, 1074, 1086, 1097, 1108, 1129, 1157, 1165, 1184, 1200, 1218, 1224, 1232, 1244, 1271, 1278, 1297, 1314, 1342, 1350, 1357, 1383, 1396, 1404, 1416, 1442, 1481, 1485, 1502, 1508, 1516, 1519, 1520, 1562, 1600, 1629, 1654, 3002, 3029, 3034, 3050, 3060, 3091, 3122, 3133, 3142, 3167, 3184, 3186, 3209, 3219, 3563
Zero-point energy: 7.381 eV
Entropy at 298.15 K (vibrations below 60 cm^-1 counted as 60): 514.6 J/(mol K)
Rotational constants (GHz): 0.789, 0.276, 0.222

### CO[C@@H]1COCC[C@@H](N(C)C)C1, C9H19NO2

Vibrational wavenumbers, cm⁻¹: 55, 68, 111, 150, 173, 214, 239, 252, 255, 268, 276, 297, 322, 368, 415, 420, 449, 493, 530, 570, 708, 795, 854, 866, 870, 915, 948, 983, 1040, 1046, 1069, 1077, 1105, 1119, 1133, 1145, 1151, 1175, 1188, 1191, 1220, 1236, 1240, 1272, 1304, 1314, 1325, 1334, 1367, 1371, 1386, 1404, 1416, 1418, 1424, 1444, 1470, 1476, 1481, 1489, 1492, 1495, 1504, 1506, 1512, 1514, 1523, 1527, 2952, 2961, 2974, 2997, 3017, 3023, 3031, 3043, 3049, 3057, 3066, 3075, 3081, 3088, 3094, 3102, 3113, 3129, 3134
Zero-point energy: 7.672 eV
Entropy at 298.15 K (vibrations below 60 cm^-1 counted as 60): 461.8 J/(mol K)
Rotational constants (GHz): 1.237, 0.721, 0.567

### CO[C@@H]1COCC[C@H](N(C)C)C1, C9H19NO2

Vibrational wavenumbers, cm⁻¹: 62, 79, 111, 125, 151, 196, 210, 251, 253, 261, 297, 304, 347, 360, 409, 446, 461, 466, 512, 565, 586, 833, 844, 856, 905, 930, 956, 1006, 1032, 1061, 1067, 1080, 1116, 1123, 1135, 1151, 1162, 1176, 1186, 1193, 1212, 1229, 1239, 1280, 1299, 1302, 1316, 1326, 1362, 1371, 1393, 1399, 1408, 1418, 1429, 1445, 1472, 1475, 1481, 1484, 1492, 1503, 1505, 1506, 1513, 1515, 1516, 1525, 2941, 2960, 2966, 2998, 3001, 3004, 3010, 3043, 3046, 3054, 3068, 3079, 3082, 3094, 3096, 3109, 3116, 3132, 3138
Zero-point energy: 7.663 eV
Entropy at 298.15 K (vibrations below 60 cm^-1 counted as 60): 465.3 J/(mol K)
Rotational constants (GHz): 1.098, 0.730, 0.499

### CO[C@@H]1COCC[C@@H](O)C1, C7H14O3

Vibrational wavenumbers, cm⁻¹: 57, 97, 142, 188, 199, 247, 253, 317, 362, 395, 444, 448, 483, 566, 602, 711, 792, 828, 892, 916, 925, 1006, 1012, 1026, 1065, 1118, 1127, 1156, 1174, 1184, 1190, 1222, 1238, 1257, 1288, 1293, 1326, 1335, 1355, 1379, 1387, 1413, 1419, 1428, 1448, 1480, 1486, 1494, 1504, 1514, 1520, 1522, 2988, 3005, 3021, 3032, 3034, 3048, 3067, 3070, 3087, 3094, 3108, 3117, 3139, 3774
Zero-point energy: 5.816 eV
Entropy at 298.15 K (vibrations below 60 cm^-1 counted as 60): 409.7 J/(mol K)
Rotational constants (GHz): 2.239, 0.961, 0.800

### CO[C@@H]1COCC[C@H](O)C1, C7H14O3

Vibrational wavenumbers, cm⁻¹: 77, 129, 148, 191, 214, 269, 286, 305, 349, 406, 426, 442, 469, 552, 700, 749, 762, 823, 866, 882, 938, 970, 1002, 1032, 1051, 1087, 1117, 1149, 1163, 1182, 1188, 1222, 1246, 1272, 1284, 1308, 1328, 1366, 1373, 1386, 1392, 1402, 1418, 1432, 1466, 1474, 1482, 1488, 1500, 1507, 1516, 1530, 2963, 3004, 3005, 3022, 3035, 3039, 3053, 3078, 3079, 3087, 3096, 3119, 3142, 3751
Zero-point energy: 5.814 eV
Entropy at 298.15 K (vibrations below 60 cm^-1 counted as 60): 402.0 J/(mol K)
Rotational constants (GHz): 1.937, 1.212, 1.013